One bond to hydrogen stretched or pressed: calculated positions (Å) and forces (eV/Å, ±0.009); atoms in the order of the SMILES, hydrogens last

molecule                             bond    relaxed length (Å)  length (Å)  force on H, away from its neighbour (eV/Å)  energy above the relaxed shape (eV)
C#C/C=C(\C(C)=O)C1CC1                C6–H13  1.088               1.306       -4.002                                      0.534
C=C[C@H](CN)C[C@@H](C=C)c1ccc(F)cc1  C8–H28  1.086               1.000       3.766                                       0.149

C#C/C=C(\C(C)=O)C1CC1

atom x y z Fx Fy Fz
C1 2.163 -2.356 -1.479 -0.008 0.004 -0.022
C2 1.308 -1.536 -1.243 -0.027 0.021 -0.010
C3 0.299 -0.544 -1.103 0.037 -0.026 -0.013
C4 -0.311 -0.101 0.017 -0.017 -0.038 0.012
C5 -0.076 -0.629 1.402 0.126 0.151 -0.065
C6 1.017 -1.621 1.684 3.006 1.162 -1.084
O7 -0.796 -0.231 2.299 0.071 -0.082 -0.021
C8 -1.331 0.975 -0.044 -0.015 0.011 0.004
C9 -0.898 2.405 0.149 0.016 0.007 -0.024
C10 -1.414 1.943 -1.186 0.014 -0.003 0.007
H11 2.917 -3.083 -1.655 0.008 -0.012 0.000
H12 -0.012 -0.101 -2.041 -0.006 0.005 -0.001
H13 2.172 -1.184 1.259 -3.538 -1.329 1.315
H14 1.047 -1.791 2.756 0.156 0.071 -0.022
H15 0.824 -2.559 1.165 0.191 0.063 -0.087
H16 -2.261 0.723 0.443 0.005 -0.006 0.003
H17 0.164 2.589 0.226 -0.008 -0.004 0.003
H18 -1.522 3.041 0.757 -0.005 0.003 0.012
H19 -2.397 2.264 -1.491 -0.010 0.002 0.001
H20 -0.698 1.867 -1.990 0.002 0.000 -0.004

C=C[C@H](CN)C[C@@H](C=C)c1ccc(F)cc1

atom x y z Fx Fy Fz
C1 -0.737 -2.725 0.805 0.007 0.003 0.024
C2 -1.120 -2.039 -0.271 0.004 0.008 0.002
C3 -1.482 -0.587 -0.284 0.000 0.000 0.005
C4 -2.983 -0.416 -0.567 0.001 0.013 0.018
N5 -3.887 -0.966 0.432 -0.004 -0.003 0.013
C6 -0.664 0.174 -1.328 -0.010 -0.014 -0.010
C7 0.850 0.144 -1.073 0.027 -0.077 -0.016
C8 1.578 0.873 -2.167 0.608 -3.516 0.248
C9 2.405 0.291 -3.033 0.014 -0.133 0.025
C10 1.197 0.714 0.286 0.011 -0.016 -0.011
C11 0.848 2.020 0.633 -0.005 0.009 -0.012
C12 1.157 2.542 1.883 0.005 -0.001 0.011
C13 1.824 1.734 2.788 -0.012 0.011 -0.011
F14 2.123 2.229 4.001 0.006 0.005 0.010
C15 2.191 0.438 2.484 -0.014 0.005 -0.024
C16 1.871 -0.063 1.226 0.003 0.015 0.023
H17 -0.505 -3.779 0.751 -0.004 -0.001 0.001
H18 -0.639 -2.241 1.769 -0.001 -0.004 -0.008
H19 -1.202 -2.555 -1.225 -0.003 -0.008 -0.020
H20 -1.275 -0.168 0.706 -0.003 0.000 0.003
H21 -3.201 0.649 -0.670 0.000 0.003 0.000
H22 -3.218 -0.876 -1.529 0.001 -0.004 -0.014
H23 -3.741 -0.506 1.321 -0.003 -0.004 -0.016
H24 -3.680 -1.945 0.583 0.004 0.002 0.000
H25 -1.006 1.213 -1.362 -0.005 0.008 0.003
H26 -0.856 -0.248 -2.319 0.002 0.000 0.001
H27 1.176 -0.898 -1.088 -0.008 -0.011 0.016
H28 1.408 1.856 -2.234 -0.640 3.703 -0.249
H29 2.611 -0.771 -2.981 0.007 0.027 -0.019
H30 2.899 0.857 -3.809 -0.003 0.008 0.000
H31 0.324 2.647 -0.078 0.001 0.000 0.004
H32 0.891 3.551 2.160 0.004 -0.004 0.000
H33 2.711 -0.158 3.218 0.009 -0.011 0.012
H34 2.146 -1.078 0.974 0.000 -0.015 -0.005